# Computed heats of reaction (isolated molecules, 298.15 K, from a machine-learned potential, ±3 kJ/mol)

| reaction | type | ΔH (kJ/mol) | ΔG (kJ/mol) |
| --- | --- | --- | --- |
| O=c1ccoc(CCO)c1 + ClCl ⇌ O=c1cc(CCO)occ1Cl + Cl | chlorination of the aromatic ring | -106.5 | -105.0 |
| O=c1ccoc(CCO)c1 + C ⇌ CCO + Cc1cc(=O)cco1 | exchange of groups with methane | 9.5 | -0.1 |
| O=c1ccoc(CCO)c1 ⇌ C=Cc1cc(=O)cco1 + O | loss of water | 28.9 | -16.8 |
| O=c1ccoc(CCO)c1 + C ⇌ CCc1cc(=O)cco1 + CO | exchange of groups with methane | 23.2 | 14.8 |
| O=c1ccoc(CCl)c1 + O[N+](=O)[O-] ⇌ O=c1ccoc(CCl)c1[N+](=O)[O-] + O | nitration of the aromatic ring with nitric acid | -83.5 | -78.3 |
| O=c1ccoc(CCl)c1 + O[N+](=O)[O-] ⇌ O=c1cc(CCl)oc([N+](=O)[O-])c1 + O | nitration of the aromatic ring with nitric acid | -92.7 | -87.0 |
| O=c1ccoc(CCl)c1 + O ⇌ O=c1ccoc(CO)c1 + Cl | exchange of chlorine for hydroxyl | 19.5 | 21.9 |
| O=c1ccoc(CCl)c1 + C ⇌ CCl + Cc1cc(=O)cco1 | exchange of groups with methane | -0.4 | -5.7 |